Conformers (computed, gas phase, atoms numbered as in the SMILES, hydrogens last, ±0.4 kJ/mol)

C[S@@](=O)[C@@H](O)[C@H](O)CC1CCC1

| conformer | shape | ΔE (kJ/mol) |
| --- | --- | --- |
| 1 | C1-S2-C4-O5 162°; S2-C4-O5-H17 89°; S2-C4-C6-O7 -73°; C4-C6-O7-H19 66°; C4-C6-C8-C9 -178°; hydrogen bond O5-H···O7 2.07 Å; hydrogen bond O7-H···O3 1.92 Å | 0.0 |
| 2 | C1-S2-C4-O5 -71°; S2-C4-O5-H17 -37°; S2-C4-C6-O7 179°; C4-C6-O7-H19 51°; C4-C6-C8-C9 -177°; hydrogen bond O5-H···O3 2.01 Å | 0.8 |
| 3 | C1-S2-C4-O5 68°; S2-C4-O5-H17 86°; S2-C4-C6-O7 -73°; C4-C6-O7-H19 83°; C4-C6-C8-C9 -176°; hydrogen bond O5-H···O7 2.15 Å | 4.1 |
| 4 | C1-S2-C4-O5 -71°; S2-C4-O5-H17 -37°; S2-C4-C6-O7 179°; C4-C6-O7-H19 51°; C4-C6-C8-C9 -176°; hydrogen bond O5-H···O3 2.01 Å | 4.1 |
| 5 | C1-S2-C4-O5 -68°; S2-C4-O5-H17 -40°; S2-C4-C6-O7 176°; C4-C6-O7-H19 52°; C4-C6-C8-C9 53°; hydrogen bond O5-H···O3 2.05 Å | 5.9 |

C[S@@](=O)[C@H](O)[C@H](O)CC1CCC1

| conformer | shape | ΔE (kJ/mol) |
| --- | --- | --- |
| 1 | C1-S2-C4-O5 -44°; S2-C4-O5-H17 -87°; S2-C4-C6-O7 74°; C4-C6-O7-H19 -59°; C4-C6-C8-C9 -65°; hydrogen bond O5-H···O7 2.08 Å; hydrogen bond O7-H···O3 1.92 Å | 0.0 |
| 2 | C1-S2-C4-O5 -44°; S2-C4-O5-H17 -87°; S2-C4-C6-O7 73°; C4-C6-O7-H19 -59°; C4-C6-C8-C9 -68°; hydrogen bond O5-H···O7 2.08 Å; hydrogen bond O7-H···O3 1.90 Å | 6.4 |
| 3 | C1-S2-C4-O5 -140°; S2-C4-O5-H17 30°; S2-C4-C6-O7 -59°; C4-C6-O7-H19 172°; C4-C6-C8-C9 -176°; hydrogen bond O5-H···O3 1.92 Å | 8.4 |
| 4 | C1-S2-C4-O5 -93°; S2-C4-O5-H17 -10°; S2-C4-C6-O7 54°; C4-C6-O7-H19 53°; C4-C6-C8-C9 -65°; hydrogen bond O5-H···O3 1.77 Å | 9.7 |
| 5 | C1-S2-C4-O5 -80°; S2-C4-O5-H17 -28°; S2-C4-C6-O7 -178°; C4-C6-O7-H19 -56°; C4-C6-C8-C9 -175°; hydrogen bond O5-H···O3 1.92 Å | 10.5 |

C[S@@](=O)[C@@H](O)[C@@H](O)CCC#N

| conformer | shape | ΔE (kJ/mol) |
| --- | --- | --- |
| 1 | C1-S2-C4-O5 77°; S2-C4-O5-H16 -139°; S2-C4-C6-O7 74°; C4-C6-O7-H18 -54°; C4-C6-C8-C9 -64°; hydrogen bond O5-H···N11 2.22 Å; hydrogen bond O7-H···O3 1.88 Å | 0.0 |
| 2 | C1-S2-C4-O5 76°; S2-C4-O5-H16 69°; S2-C4-C6-O7 69°; C4-C6-O7-H18 -54°; C4-C6-C8-C9 177°; hydrogen bond O7-H···O3 1.87 Å | 8.6 |
| 3 | C1-S2-C4-O5 -66°; S2-C4-O5-H16 -38°; S2-C4-C6-O7 -72°; C4-C6-O7-H18 -52°; C4-C6-C8-C9 173°; hydrogen bond O5-H···O3 2.05 Å | 9.0 |
| 4 | C1-S2-C4-O5 77°; S2-C4-O5-H16 66°; S2-C4-C6-O7 70°; C4-C6-O7-H18 -54°; C4-C6-C8-C9 -178°; hydrogen bond O7-H···O3 1.87 Å | 12.1 |
| 5 | C1-S2-C4-O5 146°; S2-C4-O5-H16 88°; S2-C4-C6-O7 -66°; C4-C6-O7-H18 65°; C4-C6-C8-C9 172°; hydrogen bond O5-H···O7 2.16 Å; hydrogen bond O7-H···O3 1.91 Å | 13.7 |

C[S@@](=O)[C@H](O)[C@@H](O)CCC#N

| conformer | shape | ΔE (kJ/mol) |
| --- | --- | --- |
| 1 | C1-S2-C4-O5 -79°; S2-C4-O5-H16 -28°; S2-C4-C6-O7 173°; C4-C6-O7-H18 -46°; C4-C6-C8-C9 -60°; hydrogen bond O5-H···O3 1.89 Å; hydrogen bond O7-H···O5 2.25 Å | 0.0 |
| 2 | C1-S2-C4-O5 -44°; S2-C4-O5-H16 -84°; S2-C4-C6-O7 76°; C4-C6-O7-H18 -59°; C4-C6-C8-C9 89°; hydrogen bond O5-H···O7 2.08 Å; hydrogen bond O7-H···O3 1.87 Å | 4.8 |
| 3 | C1-S2-C4-O5 -77°; S2-C4-O5-H16 -29°; S2-C4-C6-O7 167°; C4-C6-O7-H18 -45°; C4-C6-C8-C9 -178°; hydrogen bond O5-H···O3 1.91 Å; hydrogen bond O7-H···O5 2.21 Å | 8.2 |
| 4 | C1-S2-C4-O5 -41°; S2-C4-O5-H16 -87°; S2-C4-C6-O7 77°; C4-C6-O7-H18 -62°; C4-C6-C8-C9 -172°; hydrogen bond O5-H···O7 2.08 Å; hydrogen bond O7-H···O3 1.90 Å | 12.0 |

C[S@@](=O)[C@H](O)[C@H](O)CCC#N

| conformer | shape | ΔE (kJ/mol) |
| --- | --- | --- |
| 1 | C1-S2-C4-O5 -43°; S2-C4-O5-H16 -86°; S2-C4-C6-O7 74°; C4-C6-O7-H18 -57°; C4-C6-C8-C9 -174°; hydrogen bond O5-H···O7 2.11 Å; hydrogen bond O7-H···O3 1.88 Å | 0.0 |
| 2 | C1-S2-C4-O5 -49°; S2-C4-O5-H16 -83°; S2-C4-C6-O7 73°; C4-C6-O7-H18 -55°; C4-C6-C8-C9 -67°; hydrogen bond O5-H···O7 2.12 Å; hydrogen bond O7-H···O3 1.89 Å | 1.3 |
| 3 | C1-S2-C4-O5 -140°; S2-C4-O5-H16 30°; S2-C4-C6-O7 -61°; C4-C6-O7-H18 174°; C4-C6-C8-C9 -162°; hydrogen bond O5-H···O3 1.91 Å | 5.6 |
| 4 | C1-S2-C4-O5 -90°; S2-C4-O5-H16 -12°; S2-C4-C6-O7 52°; C4-C6-O7-H18 53°; C4-C6-C8-C9 -178°; hydrogen bond O5-H···O3 1.78 Å | 7.3 |
| 5 | C1-S2-C4-O5 -123°; S2-C4-O5-H16 17°; S2-C4-C6-O7 60°; C4-C6-O7-H18 48°; C4-C6-C8-C9 -178°; hydrogen bond O5-H···O3 1.80 Å | 9.7 |

C[S@@](=O)[C@@H](O)[C@@H](O)CCCO

| conformer | shape | ΔE (kJ/mol) |
| --- | --- | --- |
| 1 | C1-S2-C4-O5 140°; S2-C4-O5-H16 -70°; S2-C4-C6-O7 54°; C4-C6-O7-H18 -71°; C4-C6-C8-C9 -49°; hydrogen bond O7-H···O3 1.88 Å; hydrogen bond O11-H···O7 1.82 Å | 0.0 |
| 2 | C1-S2-C4-O5 75°; S2-C4-O5-H16 -172°; S2-C4-C6-O7 72°; C4-C6-O7-H18 -52°; C4-C6-C8-C9 79°; hydrogen bond O5-H···O11 1.82 Å; hydrogen bond O7-H···O3 1.87 Å | 0.9 |
| 3 | C1-S2-C4-O5 79°; S2-C4-O5-H16 -161°; S2-C4-C6-O7 72°; C4-C6-O7-H18 -55°; C4-C6-C8-C9 166°; hydrogen bond O7-H···O3 1.84 Å; hydrogen bond O11-H···O7 2.01 Å | 5.1 |
| 4 | C1-S2-C4-O5 74°; S2-C4-O5-H16 179°; S2-C4-C6-O7 71°; C4-C6-O7-H18 -51°; C4-C6-C8-C9 -51°; hydrogen bond O7-H···O3 1.87 Å; hydrogen bond O11-H···O7 2.02 Å | 5.4 |
| 5 | C1-S2-C4-O5 60°; S2-C4-O5-H16 155°; S2-C4-C6-O7 161°; C4-C6-O7-H18 -71°; C4-C6-C8-C9 -107°; hydrogen bond O5-H···O11 1.71 Å; hydrogen bond O11-H···O7 1.94 Å | 7.8 |